Reaction enthalpies from bond strengths, calculated (gas phase, 298.15 K, bond dissociation enthalpies in kJ/mol, from a machine-learned potential, ±2 kJ/mol)

CC(C)CC(=O)OC(C)C + [H][H] → CCCC(=O)OC(C)C + C; broken C-C in CC(C)CC(=O)OC(C)C 371.5, H-H in [H][H] 435.4; formed C-H in CCCC(=O)OC(C)C 414.5, C-H in C 438.0; ΔH 806.9 - 852.5 = -45.6 kJ/mol